Electron affinities of radicals, computed (isolated molecules, 298.15 K, from a machine-learned potential, ±0.02 eV):

radical: anion; electron affinity (eV)
N#CC1CC(=O)N([NH])C1: N#CC1CC(=O)N([NH-])C1; 1.429
N#C[C]1CNC(=O)C1: N#C[C-]1CNC(=O)C1; 1.724
CSN1CC[CH]C1=O: CSN1CC[CH-]C1=O; 1.730
N#C[C]1CC(=O)N(N)C1: N#C[C-]1CC(=O)N(N)C1; 1.814
N#CC1[CH]C(=O)NC1: N#CC1[CH-]C(=O)NC1; 2.190
N#C[C]1CC(=O)N(F)C1: N#C[C-]1CC(=O)N(F)C1; 2.210
N#CC1[CH]C(=O)N(N)C1: N#CC1[CH-]C(=O)N(N)C1; 2.349
N#CC1[CH]C(=O)N(F)C1: N#CC1[CH-]C(=O)N(F)C1; 2.789
N#CC1C[N]C(=O)C1: N#CC1C[N-]C(=O)C1; 3.225